Calculated forces (hartree/bohr, ±0.00018) and positions (bohr), distorted molecules. Atoms in the order of the SMILES, hydrogens last

# O=C(CC1CCC1)C(F)F

Energy above the relaxed shape: 0.0112 hartree

20
forces, positions
O -0.0022 -0.0041 -0.0030 -1.574 4.060 -1.064
C -0.0140 0.0188 -0.0058 0.232 3.494 0.219
C 0.0252 0.0089 -0.0079 0.726 0.936 1.259
C -0.0347 -0.0092 -0.0419 -1.023 -1.034 0.437
C -0.0486 -0.0015 0.0152 -0.508 -3.819 1.047
C -0.0102 -0.0355 -0.0092 -1.552 -4.499 -1.579
C 0.0299 0.0086 0.0300 -1.064 -1.842 -2.515
C 0.0076 -0.0094 0.0152 2.026 5.658 0.899
F -0.0044 0.0029 -0.0053 2.165 5.833 3.478
F 0.0112 -0.0032 -0.0063 4.373 5.086 0.118
H 0.0017 0.0004 0.0037 2.651 0.437 0.679
H 0.0029 0.0004 0.0202 0.753 1.144 3.261
H 0.0117 -0.0029 0.0033 -3.019 -0.542 0.855
H 0.0286 -0.0050 0.0032 1.421 -4.236 1.208
H 0.0144 0.0053 -0.0150 -1.587 -4.579 2.713
H -0.0030 0.0102 0.0040 -0.605 -6.083 -2.569
H 0.0108 0.0073 0.0037 -3.585 -5.014 -1.559
H -0.0161 0.0069 -0.0078 -2.296 -0.906 -3.786
H -0.0035 0.0002 0.0035 0.859 -1.699 -3.296
H -0.0071 0.0009 0.0002 1.516 7.469 0.098

Bond to hydrogen, length, relaxed length, force on H away from its neighbour:
C3–H11 2.071 2.068 0.0004
C3–H12 2.013 2.068 0.0202
C4–H13 2.098 2.061 -0.0112
C5–H14 1.980 2.060 0.0292
C5–H15 2.125 2.055 -0.0210
C6–H16 2.094 2.053 -0.0110
C6–H17 2.097 2.058 -0.0122
C7–H18 2.002 2.052 0.0181
C7–H19 2.080 2.062 -0.0045
C8–H20 2.045 2.054 0.0025

# O=N[C@H](CCO)c1ccc([N+](=O)[O-])cc1

Energy above the relaxed shape: 0.0578 hartree

25
forces, positions
O -0.0023 -0.0430 -0.0198 -1.055 -5.719 -4.319
N 0.0079 0.0146 -0.0315 -0.593 -3.540 -4.024
C 0.0204 0.0776 0.0573 -1.416 -2.744 -1.650
C 0.0561 0.0377 0.0430 -4.027 -1.445 -1.856
C -0.0290 -0.0584 -0.0079 -4.940 -0.114 0.534
O -0.0181 0.0172 0.0639 -5.033 -2.111 2.350
C -0.0715 0.0013 -0.1206 0.714 -0.897 -0.551
C 0.0069 -0.0383 0.0984 1.576 -1.196 1.732
C 0.0380 0.0277 -0.0052 3.294 0.460 2.741
C -0.0436 0.0047 -0.0205 4.279 2.409 1.220
N 0.0069 -0.0029 -0.0087 6.070 4.264 2.114
O -0.0061 -0.0027 0.0000 6.653 6.055 0.768
O 0.0132 0.0006 0.0288 6.977 3.817 4.152
C -0.0051 -0.0272 -0.0334 3.169 2.909 -1.141
C 0.0247 0.0108 0.0333 1.423 1.133 -2.161
H -0.0070 -0.0382 0.0243 -1.478 -4.236 -0.399
H -0.0546 -0.0499 -0.0239 -5.202 -2.780 -2.477
H -0.0019 0.0299 -0.0368 -3.748 -0.039 -3.180
H 0.0002 0.0013 -0.0086 -6.832 0.674 0.342
H 0.0341 0.0365 0.0147 -3.716 1.291 1.054
H 0.0212 -0.0160 -0.0590 -5.693 -1.481 4.100
H 0.0102 0.0231 -0.0245 0.853 -2.761 3.038
H 0.0011 -0.0022 0.0091 4.069 0.248 4.591
H 0.0007 -0.0013 0.0173 3.814 4.358 -2.476
H -0.0023 -0.0029 0.0102 0.802 1.337 -4.118

Bond to hydrogen, length, relaxed length, force on H away from its neighbour:
C3–H16 1.948 2.058 0.0451
C4–H17 1.884 2.063 0.0773
C4–H18 1.951 2.062 0.0462
C5–H19 2.059 2.064 0.0011
C5–H20 1.935 2.068 0.0520
O6–H21 1.974 1.811 -0.0645
C8–H22 2.163 2.041 -0.0349
C9–H23 2.017 2.037 0.0090
C14–H24 2.073 2.036 -0.0118
C15–H25 2.063 2.041 -0.0093

# CN(C)CO/C=C/S(C)(=O)=O

Energy above the relaxed shape: 0.0602 hartree

24
forces, positions
C -0.0445 -0.0267 -0.0478 -3.252 0.621 -5.215
N 0.0474 0.0455 0.1904 -0.927 1.728 -5.101
C 0.0174 -0.0228 -0.0635 1.166 0.848 -6.330
C -0.0093 0.0005 -0.0365 -0.133 1.403 -2.030
O -0.0047 0.0129 -0.0167 0.160 -1.252 -1.362
C 0.0006 0.0031 0.0040 0.791 -1.744 1.021
C -0.0002 -0.0007 -0.0016 1.184 -0.069 2.887
S -0.0004 -0.0006 0.0013 2.156 -1.202 5.814
C -0.0001 -0.0004 -0.0004 -0.491 -0.720 7.794
O 0.0003 0.0002 -0.0002 4.133 0.413 6.717
O 0.0000 0.0002 -0.0003 2.550 -3.878 5.619
H 0.0071 0.0047 0.0010 -4.659 1.338 -3.895
H -0.0226 -0.0103 -0.0067 -3.774 1.224 -7.110
H 0.0005 -0.0023 0.0016 -3.274 -1.449 -5.149
H -0.0061 0.0043 0.0045 2.955 1.721 -5.813
H 0.0006 -0.0027 0.0017 1.409 -1.207 -6.340
H 0.0177 -0.0081 -0.0166 0.670 1.459 -8.231
H -0.0013 0.0015 -0.0068 1.666 2.337 -1.652
H -0.0024 0.0016 -0.0065 -1.615 2.180 -0.825
H -0.0001 -0.0004 -0.0010 1.003 -3.744 1.386
H -0.0001 0.0001 -0.0001 1.083 1.959 2.711
H 0.0000 0.0002 0.0000 -0.979 1.274 7.791
H 0.0000 0.0000 0.0000 0.094 -1.306 9.675
H 0.0001 0.0002 0.0001 -2.049 -1.876 7.124

Bond to hydrogen, length, relaxed length, force on H away from its neighbour:
C1–H12 2.058 2.058 -0.0026
C1–H13 2.056 2.056 0.0089
C1–H14 2.071 2.071 0.0023
C3–H15 2.057 2.057 -0.0023
C3–H16 2.069 2.069 0.0027
C3–H17 2.057 2.057 0.0087
C4–H18 2.062 2.062 -0.0017
C4–H19 2.062 2.062 -0.0015
C6–H20 2.044 2.044 0.0002
C7–H21 2.038 2.038 0.0001
C9–H22 2.053 2.053 0.0002
C9–H23 2.055 2.055 0.0000
C9–H24 2.052 2.052 -0.0002

# O/C=C(\O)C1CC1

Energy above the relaxed shape: 0.0107 hartree

15
forces, positions
O -0.0003 0.0453 -0.0458 5.604 0.061 0.908
C -0.0059 -0.0137 0.0203 3.351 0.394 -0.366
C 0.0230 0.0175 -0.0168 1.288 -0.977 0.252
O -0.0427 -0.0212 0.0285 1.674 -2.817 2.013
C -0.0093 0.0341 0.0236 -1.183 -0.757 -0.950
C 0.0491 0.0157 0.0048 -3.312 0.563 0.560
C -0.0251 -0.0259 -0.0163 -2.132 1.835 -1.689
H -0.0078 -0.0408 0.0358 5.368 -1.230 2.034
H 0.0024 0.0030 -0.0040 3.338 1.848 -1.765
H 0.0390 0.0086 -0.0168 -0.023 -3.227 2.795
H -0.0066 -0.0199 -0.0190 -1.823 -2.319 -1.975
H -0.0316 -0.0124 -0.0034 -5.131 -0.142 0.447
H -0.0039 -0.0038 -0.0023 -2.730 1.355 2.366
H 0.0122 0.0122 0.0036 -0.987 3.435 -1.381
H 0.0075 0.0012 0.0076 -3.304 1.903 -3.396

Bond to hydrogen, length, relaxed length, force on H away from its neighbour:
O1–H8 1.729 1.819 0.0548
C2–H9 2.018 2.034 0.0049
O4–H10 1.913 1.813 -0.0433
C5–H11 1.975 2.048 0.0277
C6–H12 1.954 2.038 0.0341
C6–H13 2.056 2.041 -0.0046
C7–H14 1.991 2.038 0.0174
C7–H15 2.072 2.037 -0.0105

# O=C(O)CBCc1ccc(C(F)(F)F)cc1

Energy above the relaxed shape: 0.0920 hartree

26
forces, positions
O 0.1732 0.0442 -0.0057 -1.281 -0.793 -6.312
C -0.1219 -0.0412 -0.0091 1.577 -0.008 -6.355
O -0.0324 0.0068 0.0198 3.208 -0.946 -8.077
C -0.0160 -0.0039 -0.0034 2.857 1.695 -4.515
B -0.0013 -0.0037 0.0044 3.749 0.327 -2.019
C 0.0010 -0.0006 -0.0015 2.667 -2.258 -1.080
C -0.0005 0.0012 0.0005 0.680 -1.337 0.770
C 0.0004 0.0001 0.0005 1.272 -0.999 3.318
C 0.0002 -0.0001 0.0002 -0.521 -0.093 5.006
C -0.0003 0.0000 -0.0008 -2.928 0.506 4.144
C -0.0004 0.0000 0.0001 -4.853 1.569 5.927
F 0.0005 0.0000 0.0002 -7.194 0.798 5.360
F -0.0002 0.0000 -0.0001 -4.399 0.906 8.323
F 0.0001 0.0001 0.0000 -4.889 4.104 5.864
C 0.0006 -0.0001 0.0009 -3.538 0.212 1.603
C -0.0006 0.0000 -0.0003 -1.738 -0.695 -0.076
H -0.0023 -0.0023 -0.0021 2.237 -2.071 -9.137
H 0.0000 -0.0004 0.0009 1.507 3.137 -3.903
H -0.0003 -0.0013 -0.0026 4.445 2.667 -5.391
H -0.0001 0.0008 -0.0012 5.160 1.458 -0.676
H 0.0001 0.0002 0.0003 4.064 -3.388 -0.077
H -0.0003 0.0003 0.0001 1.782 -3.399 -2.547
H 0.0001 0.0000 0.0001 3.143 -1.474 3.989
H 0.0000 -0.0001 -0.0002 -0.056 0.133 6.981
H 0.0002 -0.0001 -0.0001 -5.414 0.676 0.943
H 0.0001 0.0001 -0.0011 -2.201 -0.914 -2.056

Bond to hydrogen, length, relaxed length, force on H away from its neighbour:
O3–H17 1.825 1.825 0.0039
C4–H18 2.068 2.068 0.0000
C4–H19 2.058 2.058 0.0003
B5–H20 2.252 2.252 -0.0004
C6–H21 2.058 2.058 0.0001
C6–H22 2.058 2.058 -0.0001
C8–H23 2.044 2.044 0.0001
C9–H24 2.042 2.042 -0.0002
C15–H25 2.042 2.042 -0.0002
C16–H26 2.045 2.045 0.0010

# CC(C)[C@H](O)[C@@H](O)Cc1ccco1

Energy above the relaxed shape: 0.1001 hartree

29
forces, positions
C -0.0044 0.0790 0.0089 5.347 -0.782 1.176
C 0.0181 -0.0593 -0.0151 3.383 -2.476 2.128
C -0.0633 0.0124 0.0250 4.222 -3.608 4.627
C -0.0481 0.0232 0.1565 0.819 -1.488 2.059
O 0.0456 0.0521 -0.0027 -1.166 -3.486 3.016
C -0.0024 0.0381 -0.0778 -0.167 -0.124 -0.022
O -0.0317 -0.0091 -0.0700 -0.160 -1.989 -1.912
C -0.0102 0.0062 0.0864 -2.826 1.025 0.124
C 0.0186 -0.0683 0.0775 -3.628 2.470 -2.161
C -0.0287 0.0956 -0.0391 -4.124 4.816 -2.499
C 0.0291 -0.0567 0.0348 -4.923 5.166 -5.155
C -0.0571 0.0603 -0.1379 -4.623 2.693 -5.948
O 0.0261 -0.0706 0.0216 -4.056 1.143 -4.232
H 0.0116 -0.0147 -0.0057 7.260 -1.352 1.422
H 0.0074 -0.0099 -0.0099 4.928 -0.012 -0.675
H -0.0005 -0.0212 -0.0060 5.292 1.064 2.312
H 0.0088 -0.0150 -0.0128 3.218 -4.046 0.849
H 0.0174 -0.0138 -0.0030 6.015 -4.470 4.555
H 0.0079 0.0045 0.0038 4.254 -2.073 5.996
H 0.0252 0.0049 -0.0133 2.649 -4.831 5.422
H -0.0040 -0.0211 -0.0292 0.775 -0.080 3.802
H -0.0091 -0.0258 -0.0273 -1.266 -4.425 1.530
H -0.0175 -0.0128 0.0180 1.223 1.395 -0.705
H 0.0307 -0.0115 0.0425 -1.265 -1.480 -3.426
H 0.0186 0.0279 -0.0267 -4.145 -0.570 0.902
H 0.0010 -0.0269 -0.0494 -2.835 2.415 1.973
H 0.0046 0.0076 0.0150 -4.107 6.317 -1.186
H -0.0041 0.0084 -0.0083 -5.356 6.847 -6.138
H 0.0106 0.0161 0.0443 -5.042 1.861 -7.949

Bond to hydrogen, length, relaxed length, force on H away from its neighbour:
C1–H14 2.011 2.059 0.0145
C1–H15 2.048 2.057 0.0037
C1–H16 2.168 2.064 -0.0212
C2–H17 2.032 2.066 0.0189
C3–H18 1.991 2.059 0.0218
C3–H19 2.057 2.066 0.0060
C3–H20 2.145 2.055 -0.0262
C4–H21 2.241 2.068 -0.0359
O5–H22 1.761 1.819 0.0373
C6–H23 2.169 2.069 -0.0258
O7–H24 1.942 1.817 -0.0536
C8–H25 2.211 2.061 -0.0406
C8–H26 2.313 2.060 -0.0557
C10–H27 1.994 2.032 0.0156
C11–H28 1.995 2.033 0.0121
C12–H29 2.207 2.030 -0.0482

# O=C(Cc1ccc(F)cc1)NCB(O)O

Energy above the relaxed shape: 0.0150 hartree

26
forces, positions
O 0.0221 0.0213 -0.0086 -1.393 -3.743 2.359
C -0.0327 -0.0392 0.0121 0.188 -2.011 2.061
C -0.0011 0.0115 -0.0196 -0.154 0.440 3.432
C 0.0175 0.0073 0.0029 -1.903 2.190 1.951
C 0.0156 -0.0394 0.0256 -4.395 1.492 1.447
C 0.0067 0.0646 -0.0403 -6.023 2.931 0.161
C -0.0141 -0.0061 0.0104 -5.047 5.264 -0.821
F 0.0151 -0.0145 0.0096 -6.667 6.820 -2.130
C -0.0240 -0.0327 0.0089 -2.592 6.075 -0.366
C -0.0024 0.0013 -0.0091 -1.003 4.495 1.063
N 0.0196 0.0245 -0.0027 2.210 -2.294 0.560
C -0.0073 -0.0182 -0.0092 2.694 -4.469 -0.952
B -0.0136 -0.0314 0.0054 5.043 -4.121 -2.764
O -0.0183 -0.0294 -0.0062 5.870 -5.954 -4.364
O 0.0240 0.0377 -0.0026 6.359 -2.011 -2.668
H -0.0047 -0.0062 0.0110 -0.933 0.079 5.258
H 0.0069 0.0089 0.0024 1.671 1.306 3.661
H -0.0001 0.0007 0.0015 -4.991 -0.357 2.099
H -0.0136 -0.0079 0.0011 -7.908 2.468 -0.330
H 0.0127 0.0265 -0.0101 -2.054 7.818 -1.098
H -0.0061 -0.0022 0.0030 0.962 5.057 1.325
H -0.0110 -0.0027 0.0074 3.466 -0.865 0.273
H -0.0009 0.0052 -0.0047 2.930 -6.163 0.249
H 0.0013 -0.0021 0.0036 1.035 -4.858 -2.149
H 0.0164 0.0241 0.0016 4.804 -7.488 -4.409
H -0.0079 -0.0018 0.0065 7.760 -1.935 -3.846

Bond to hydrogen, length, relaxed length, force on H away from its neighbour:
C3–H16 2.018 2.058 0.0129
C3–H17 2.033 2.060 0.0103
C5–H18 2.049 2.042 -0.0001
C6–H19 2.002 2.040 0.0144
C9–H20 1.966 2.040 0.0307
C10–H21 2.061 2.046 -0.0060
N11–H22 1.924 1.898 -0.0103
C12–H23 2.090 2.070 -0.0070
C12–H24 2.082 2.069 -0.0027
O14–H25 1.869 1.809 -0.0292
O15–H26 1.832 1.813 -0.0103

# COC(=O)C(=O)CCC(=O)OC(F)(F)F

Energy above the relaxed shape: 0.2324 hartree

22
forces, positions
C -0.0617 0.0288 0.0752 -2.992 6.574 -4.439
O 0.0098 -0.0438 0.0439 -1.288 4.835 -3.510
C 0.0767 0.0033 -0.1714 -1.935 3.761 -0.916
O -0.0994 0.0480 0.0811 -3.469 4.587 0.284
C -0.1977 0.0338 0.1709 -0.090 1.734 -0.346
O 0.2399 -0.0262 -0.1237 1.810 1.665 -1.124
C 0.2449 0.0668 0.0477 -0.769 0.871 2.384
C -0.0020 -0.0272 -0.0948 1.231 -1.093 3.328
C 0.0396 0.1145 0.0769 1.015 -3.688 1.598
O -0.1067 -0.0258 -0.0896 -0.568 -3.839 0.141
O 0.0612 -0.0541 0.0001 2.974 -5.009 1.765
C -0.0408 0.0970 0.1891 3.268 -7.504 0.102
F -0.0520 -0.0671 0.0095 1.517 -8.810 0.987
F -0.0042 0.0281 -0.1893 3.094 -6.951 -2.012
F 0.0990 -0.0545 0.0084 5.344 -8.036 0.971
H 0.0115 -0.0153 -0.0283 -3.135 8.247 -3.019
H 0.0302 0.0044 -0.0250 -5.047 5.878 -4.075
H 0.0004 -0.0018 -0.0117 -2.503 7.206 -6.286
H -0.2281 -0.1068 -0.0052 -2.244 0.107 2.226
H -0.0133 -0.0046 -0.0306 -0.615 2.351 3.917
H 0.0031 0.0090 0.0021 3.148 -0.539 2.874
H -0.0103 -0.0063 0.0646 1.241 -1.808 5.100

Bond to hydrogen, length, relaxed length, force on H away from its neighbour:
C1–H16 2.199 2.053 -0.0307
C1–H17 2.200 2.052 -0.0337
C1–H18 2.012 2.046 0.0103
C7–H19 1.669 2.059 0.2510
C7–H20 2.136 2.062 -0.0261
C8–H21 2.046 2.058 0.0049
C8–H22 1.911 2.061 0.0622